**Calculated vibrations of CC(C)[C@H]1C[C@@H](NCc2cnc3nc[nH]c3n2)[C@H](C)CS1, C15H23N5S (gas phase, harmonic)**

Vibrational wavenumbers, cm⁻¹: 6, 14, 29, 51, 61, 98, 114, 136, 181, 188, 206, 223, 238, 250, 255, 267, 287, 305, 312, 354, 369, 380, 401, 443, 447, 472, 486, 500, 502, 543, 551, 559, 633, 655, 690, 704, 736, 772, 780, 819, 823, 838, 852, 886, 888, 931, 932, 936, 941, 962, 971, 980, 986, 1003, 1047, 1070, 1075, 1089, 1096, 1110, 1114, 1142, 1157, 1173, 1190, 1192, 1217, 1227, 1240, 1268, 1274, 1275, 1288, 1306, 1319, 1338, 1343, 1348, 1353, 1365, 1372, 1386, 1389, 1404, 1408, 1410, 1411, 1416, 1426, 1467, 1476, 1493, 1496, 1496, 1499, 1504, 1509, 1510, 1516, 1516, 1539, 1605, 1639, 2996, 2999, 3005, 3008, 3013, 3017, 3025, 3031, 3033, 3038, 3066, 3072, 3095, 3100, 3108, 3110, 3115, 3119, 3142, 3190, 3255, 3511, 3672
Zero-point energy: 236.1 kcal/mol
Entropy at 298.15 K (vibrations below 60 cm^-1 counted as 60): 607.0 J/(mol K)
Rotational constants (GHz): 0.469, 0.149, 0.135